Reaction enthalpies from bond strengths (calculated, gas phase, 298.15 K, bond dissociation enthalpies in kJ/mol, ±2 kJ/mol)

C#CC(C)CC(=O)OC + chlorine (ClCl) → C#CC(Cl)CC(=O)OC + chloromethane (CCl); broken C-C in C#CC(C)CC(=O)OC 330, Cl-Cl in chlorine (ClCl) 242; formed C-Cl in C#CC(Cl)CC(=O)OC 294, C-Cl in chloromethane (CCl) 350; ΔH 572 - 644 = -72 kJ/mol

C#CC(C)CC(C)=O + methane (C) → propyne (C#CC) + CCCC(C)=O; broken C-C in C#CC(C)CC(C)=O 518, C-H in methane (C) 438; formed C-C in propyne (C#CC) 528, C-H in CCCC(C)=O 414; ΔH 956 - 942 = 14 kJ/mol

C#CC(C)CC(N)=O + bromine (BrBr) → bromomethane (CBr) + C#CC(Br)CC(N)=O; broken C-C in C#CC(C)CC(N)=O 328, Br-Br in bromine (BrBr) 192; formed C-Br in bromomethane (CBr) 294, C-Br in C#CC(Br)CC(N)=O 238; ΔH 520 - 532 = -12 kJ/mol

C#CC(C)CC=C + methane (C) → C#CC(C)(C)CC=C + hydrogen ([H][H]); broken C-H in C#CC(C)CC=C 364, C-H in methane (C) 438; formed C-C in C#CC(C)(C)CC=C 323, H-H in hydrogen ([H][H]) 435; ΔH 802 - 758 = 44 kJ/mol

C#CC(C)CS + chloromethane (CCl) → methane (C) + C#CC(C)C(S)Cl; broken H-C in C#CC(C)CS 396, C-Cl in chloromethane (CCl) 350; formed H-C in methane (C) 438, C-Cl in C#CC(C)C(S)Cl 319; ΔH 746 - 757 = -11 kJ/mol